Computed proton affinities (gas phase, 298.15 K, ±2 kJ/mol)

NC(CO)C(=O)OCCO:

| ion formed | atom | proton affinity (kJ/mol) |
| --- | --- | --- |
| [NH3+]C(CO)C(=O)OCCO | N | 936 |
| NC(CO)C(=[OH+])OCCO | O | 899 |

COC(=O)CCC(C)S(C)(=O)=O:

| ion formed | atom | proton affinity (kJ/mol) |
| --- | --- | --- |
| COC(=[OH+])CCC(C)S(C)(=O)=O | O | 900 |
| COC(=O)CCC(C)S(C)(=O)=[OH+] | O | 887 |

NC(=O)Oc1ncno1:

| ion formed | atom | proton affinity (kJ/mol) |
| --- | --- | --- |
| NC(=O)Oc1[nH+]cno1 | N | 872 |
| NC(=[OH+])Oc1ncno1 | O | 829 |
| NC(=O)Oc1nc[nH+]o1 | N | 822 |

NC1CCCNC1:

| ion formed | atom | proton affinity (kJ/mol) |
| --- | --- | --- |
| NC1CCC[NH2+]C1 | N | 979 |
| [NH3+]C1CCCNC1 | N | 959 |

O=Cc1ccc(CO)cc1:

| ion formed | atom | proton affinity (kJ/mol) |
| --- | --- | --- |
| OCc1ccc(C=[OH+])cc1 | O | 854 |
| O=Cc1ccc(C[OH2+])cc1 | O | 777 |

CC(=O)CCOC(=O)C=C[N+](=O)[O-]:

| ion formed | atom | proton affinity (kJ/mol) |
| --- | --- | --- |
| CC(=[OH+])CCOC(=O)C=C[N+](=O)[O-] | O | 854 |

C#CC(N)(C#N)CO:

| ion formed | atom | proton affinity (kJ/mol) |
| --- | --- | --- |
| C#CC([NH3+])(C#N)CO | N | 857 |
| C#CC(N)(C#[NH+])CO | N | 798 |

NCC(CC(=O)O)c1ccccc1:

| ion formed | atom | proton affinity (kJ/mol) |
| --- | --- | --- |
| [NH3+]CC(CC(=O)O)c1ccccc1 | N | 971 |

C=CC1CC1S:

| ion formed | atom | proton affinity (kJ/mol) |
| --- | --- | --- |
| C=CC1CC1[SH2+] | S | 798 |

CC(c1ncc[nH]1)S(C)(=O)=O:

| ion formed | atom | proton affinity (kJ/mol) |
| --- | --- | --- |
| CC(c1[nH]cc[nH+]1)S(C)(=O)=O | N | 947 |